**Computed geometry (gas phase, Å, at the energy minimum)**

O=CCC(=O)OC(=O)CCl, C5H5ClO4:

15
O=CCC(=O)OC(=O)CCl C5H5ClO4
H 1.2384 -1.3002 2.2309
H -0.0098 -0.0600 2.1364
H -0.7638 0.1220 -2.3394
O 2.6994 0.0806 0.7742
O -1.0256 1.2631 0.4635
C 1.5169 0.0398 0.6385
C 0.6019 -0.7429 1.5451
C -0.7578 1.1348 -1.9431
H -0.8547 -2.3936 1.5455
C -0.3540 1.0465 -0.4965
O 0.9684 0.6864 -0.4533
C -0.3387 -1.7031 0.8595
O -0.5422 -1.7454 -0.3279
H -0.0258 1.7232 -2.4881
Cl -2.3526 1.8488 -2.1454

Rotational constants (GHz): 2.148, 0.683, 0.599

Cc1ccc(C[P@@H]Cc2ccccc2)cc1, C15H17P:

33
Cc1ccc(C[P@@H]Cc2ccccc2)cc1 C15H17P
C 2.5221 3.6383 -0.8960
H 3.0989 4.5096 -0.6188
H 0.9741 4.0343 0.5341
H 2.5754 1.0101 -3.0280
H -3.0657 -2.8965 1.4685
C -2.1246 -4.2434 -0.6956
C -0.2706 -2.5583 -0.3880
H -1.8336 1.4201 2.2411
C -0.7430 1.9596 0.1074
C 2.2300 1.6734 -2.2470
H -2.0242 -5.1580 -0.1102
C -2.1136 -2.5067 1.1307
C -1.5282 -1.4489 1.8103
C 0.3257 0.2313 2.1267
H 0.4447 0.5400 -1.8720
C 2.9817 2.7887 -1.8976
H 3.9155 2.9962 -2.4007
C 0.5585 2.2526 -0.5902
H 1.2761 -1.1119 -0.0363
C 1.3220 3.3719 -0.2482
P -0.5255 1.8718 1.9471
C -0.2984 -0.9253 1.4030
C 1.0287 1.4084 -1.5958
H -1.4601 2.7626 -0.0764
H 0.3692 0.0399 3.2008
H 0.2326 -2.9860 -1.2462
H -1.1744 1.0341 -0.2749
C -1.4945 -3.0804 0.0174
H 1.3539 0.3791 1.7918
H -3.1879 -4.0743 -0.8595
C 0.3207 -1.4978 0.2954
H -1.6539 -4.4127 -1.6621
H -2.0315 -1.0219 2.6692

Rotational constants (GHz): 0.836, 0.279, 0.227

O[C@@H]1CCC[C@@H]2CNCCCC[C@H]2CC1, C13H25NO:

40
O[C@@H]1CCC[C@@H]2CNCCCC[C@H]2CC1 C13H25NO
H 1.3909 0.8979 0.6537
C -0.4245 -0.7068 -0.3793
H 0.3997 2.2017 1.2208
H -0.5957 0.1293 3.6154
H 0.9244 3.4342 -0.5425
H -0.2072 0.2646 -2.2938
C -1.6378 -2.5866 1.6851
C 2.2683 2.0848 -1.4665
H 2.7042 3.9658 -1.7468
H 2.1900 -0.5518 -0.7637
C 0.9052 2.3859 -0.8517
H -0.9207 -2.2588 3.6701
H 0.2793 -1.2360 0.2714
H 2.9849 1.9331 -0.6482
H 0.3285 -0.5906 2.3300
C 2.3092 0.8737 -2.3786
H -3.1798 -2.5226 0.3529
H -1.4322 1.1786 -0.3905
H 1.7364 1.1156 -3.2778
N -2.4049 -1.9352 0.6205
C 1.7875 -0.4256 -1.7713
C 0.5410 1.5270 0.3759
O 2.7067 3.1700 -2.2820
H -2.1718 -3.4813 2.0113
H -2.4262 0.2538 1.5432
H 3.3454 0.7455 -2.6948
C -1.6428 -1.6142 -0.5792
C 0.2512 -0.5686 -1.7565
H -0.0022 -1.4576 -2.3372
H -1.2659 -2.5271 -1.0654
H 0.1393 2.3213 -1.6264
H -0.6657 -2.9292 1.3103
C -0.6941 -0.3760 2.6532
H 2.2021 -1.2490 -2.3534
C -1.4429 -1.6847 2.8994
H -2.4323 -1.4452 3.2975
H -1.4043 1.5780 2.0617
C -1.3914 0.5652 1.6532
H -2.3243 -1.1346 -1.2880
C -0.7274 0.6556 0.2675

Rotational constants (GHz): 1.205, 0.331, 0.290

O[C@@H]1CCC[C@H]2CNCCCC[C@@H]2CC1, C13H25NO:

40
O[C@@H]1CCC[C@H]2CNCCCC[C@@H]2CC1 C13H25NO
H -0.5807 -2.4168 2.4285
H -1.0980 -2.5283 0.1908
C -0.2632 0.8813 -0.0222
N -1.8332 1.1936 1.9966
C -1.1787 -1.4994 0.5496
H 1.3285 -1.3677 1.0850
H -2.0753 2.0791 2.4078
C -0.9719 -1.4630 2.0729
C 2.4511 -0.4967 -0.4792
C 2.6652 -0.4721 -1.9814
C 1.2180 -1.2480 0.0059
H -3.5121 0.0180 1.5100
H 0.5185 1.1895 0.6792
C 1.1988 1.6179 -2.1578
H -2.4286 1.0028 -0.0274
H -2.1935 -1.1871 0.3007
H 0.7232 -0.3673 -2.8927
H -0.4364 -0.8211 -1.3020
H -1.5935 2.4774 0.3984
C -0.1789 -0.6544 -0.2530
H 1.2332 -2.2614 -0.4092
H 2.0295 2.0097 -1.5677
H 2.4514 0.5277 -0.1048
H 2.7165 -1.5047 -2.3481
H -0.2277 -0.7067 2.3204
H 2.0122 0.4253 -3.7641
H -2.9805 -1.9068 2.7532
C -0.0995 1.6574 -1.3476
H 3.3263 -0.9815 -0.0332
C -1.5941 1.3994 0.5661
H -3.4726 0.6162 3.1528
H -0.9177 1.3402 -2.0059
C 1.5976 0.2710 -2.7673
H 1.0616 2.3334 -2.9704
O 3.8935 0.1943 -2.2838
H -1.9861 -1.0281 3.9043
H -0.2865 2.7124 -1.1308
H 4.5646 -0.1275 -1.6785
C -2.2346 -1.1128 2.8446
C -2.8465 0.2045 2.3602

Rotational constants (GHz): 1.219, 0.342, 0.294

C1CC[C@@H](O[C@@H]2CN[C@H]3CCC[C@H]32)CNC1, C13H24N2O:

40
C1CC[C@@H](O[C@@H]2CN[C@H]3CCC[C@H]32)CNC1 C13H24N2O
H -2.4809 -0.8835 2.5076
H 3.3488 -2.4959 -2.0407
H 3.2141 -0.2221 0.9639
H -1.7255 -2.3418 0.0932
C 1.8086 0.7487 -0.3238
C 1.6739 -1.4410 -1.6457
C -1.5069 -1.6356 0.8985
H -0.7519 -2.0756 1.5481
C 1.1080 -0.5914 -0.5216
C -2.5670 1.8154 0.2139
O -0.2636 -0.3862 -0.8501
H -3.2899 2.2918 -0.4510
H 1.1543 -2.3989 -1.6330
C -4.1463 0.7085 1.6210
C 3.9219 -0.5475 -1.9346
H 1.8170 1.2917 -1.2729
C 4.3197 0.3724 -0.7814
H 4.6331 1.3284 -1.2089
C -3.1090 1.8341 1.6439
H 1.4276 -0.9421 -2.5948
H -2.6079 0.1176 -1.1736
C -1.1067 -0.2949 0.2776
N -2.7306 -1.3486 1.6419
H 3.3891 0.0330 -2.6997
H 1.1941 1.3358 0.3618
N 3.1038 -1.6787 -1.5040
H 3.4694 1.5006 0.8253
H 4.8280 -0.9287 -2.4062
H -2.3101 1.5980 2.3519
H -4.4467 0.3563 2.6080
H -0.6297 0.3237 1.0509
H 1.1854 -1.1622 0.4110
C -2.4480 0.3229 -0.1155
H -5.0441 1.0587 1.1090
C -3.4838 -0.3968 0.7990
C 3.2179 0.6065 0.2533
H -1.6172 2.3388 0.0967
H -4.2107 -0.9631 0.2169
H 5.1895 -0.0444 -0.2711
H -3.5274 2.7960 1.9352

Rotational constants (GHz): 1.304, 0.242, 0.225

C1CC[C@@H](O[C@H]2CN[C@@H]3CCC[C@@H]23)CNC1, C13H24N2O:

40
C1CC[C@@H](O[C@H]2CN[C@@H]3CCC[C@@H]23)CNC1 C13H24N2O
H -1.4846 -1.1136 -0.4851
H -1.8336 1.6375 0.7615
H -0.2488 -0.9076 -2.3481
H -2.5137 -1.9797 2.7818
C -4.2160 0.4780 1.4200
C -3.5637 0.5223 0.0380
H -4.1077 1.2461 -0.5705
C 2.4192 -0.4718 -0.5539
N 1.7897 -0.3529 -2.7776
H -0.7708 -0.1895 2.3117
H 2.4142 1.0281 0.9843
H 1.8152 1.3378 -1.4830
C 3.8763 0.8833 -1.8099
C 3.1191 0.3414 0.5182
C -2.0744 0.8700 0.0203
H 3.0456 -1.3267 -0.8345
C 0.7713 -1.1825 -2.0733
C -1.2256 -0.9272 1.6339
C -3.3535 -0.1482 2.5147
H 5.2026 0.7865 -0.0641
N -2.5740 -1.2921 2.0465
H 0.9160 -2.2338 -2.3280
H -1.8078 1.2842 -0.9531
H 0.8335 -1.8869 0.0072
C 4.1957 1.1228 -0.3050
H 3.5656 -0.2678 1.3019
C 0.9874 -0.9618 -0.5546
H -2.6848 0.6147 2.9354
H 4.1523 2.1849 -0.0687
C -1.1771 -0.3398 0.2288
H -0.6041 -1.8234 1.6589
H -3.6939 -0.4458 -0.4483
H 1.3497 0.2159 -3.4859
H 4.0618 1.7682 -2.4165
C 2.4220 0.4597 -1.7463
H 4.4703 0.0620 -2.2133
H -4.0026 -0.4771 3.3267
O 0.1578 0.0691 -0.0456
H -5.1528 -0.0753 1.3386
H -4.4761 1.4909 1.7372

Rotational constants (GHz): 1.220, 0.249, 0.235